**Interaction energies (calculated, gas phase, molecules kept rigid in the shapes that they have in contact, zero with the same shapes far apart, machine-learned potential, ±0.4 kJ/mol)**

**N#CC/C=C/P and Oc1ccccc1 (phenol), P···C**

distance (Å)  energy (kJ/mol)
3.46          -26.6
3.66          -37.0
3.86          -39.6
4.06          -38.0
4.26          -34.5
4.56          -28.4
4.86          -22.6
5.36          -15.1
5.86          -10.0
6.86          -4.6
7.86          -2.2
9.86          -0.7

**N#CCP and FC(F)F (fluoroform), C···C**

distance (Å)  energy (kJ/mol)
2.90          -8.7
3.10          -17.4
3.30          -19.4
3.50          -18.3
3.70          -16.2
4.00          -12.7
4.30          -9.8
4.80          -6.4
5.30          -4.4
6.30          -2.2
7.30          -1.3
9.30          -0.6

**CCC(=O)OC and CN(C)C (trimethylamine), C···N**

distance (Å)  energy (kJ/mol)
2.74          -8.6
2.94          -17.9
3.14          -20.0
3.34          -18.9
3.54          -16.5
3.84          -12.5
4.14          -9.2
4.64          -5.4
5.14          -3.2
6.14          -1.2
7.14          -0.6
9.14          -0.2

**COC(=S)CN and C=O (formaldehyde), S···C**

distance (Å)  energy (kJ/mol)
3.25          -14.4
3.45          -19.3
3.65          -20.5
3.85          -19.7
4.05          -17.9
4.35          -14.5
4.65          -11.2
5.15          -7.0
5.65          -4.3
6.65          -1.8
7.65          -0.9
9.65          -0.3

**OCCF and C#N (hydrogen cyanide), O···H**

distance (Å)  energy (kJ/mol)
1.61          -8.2
1.81          -20.4
2.01          -23.0
2.21          -21.7
2.41          -18.9
2.71          -14.6
3.01          -11.1
3.51          -7.2
4.01          -4.8
5.01          -2.5
6.01          -1.4
8.01          -0.6

**O=C1C[C@@H]1CO and CC(N)=O (acetamide), H···O**

distance (Å)  energy (kJ/mol)
1.42          -17.4
1.62          -42.4
1.82          -47.9
2.02          -45.0
2.22          -39.0
2.52          -29.3
2.82          -21.2
3.32          -12.3
3.82          -7.3
4.82          -3.0
5.82          -1.5
7.82          -0.5